Reaction energies, computed (gas phase, 298.15 K, machine-learned potential, ±0.04 eV):

reaction: type; heat of reaction (eV); Gibbs energy of reaction (eV)
CC(=O)Oc1cccc(C(=O)OCC(C)C)c1 + chlorine (ClCl) → CC(=O)Oc1cc(C(=O)OCC(C)C)ccc1Cl + hydrogen chloride (Cl): chlorination of the aromatic ring; -1.230; -1.208
CC(=O)Oc1cccc(C(=O)OCC(C)C)c1 + methane (C) → ethane (CC) + CCCOC(=O)c1cccc(OC(C)=O)c1: exchange of groups with methane; 0.193; 0.130
CC(=O)Oc1cccc(C(=O)OCC(C)C)c1 + methane (C) → isobutane (CC(C)C) + COC(=O)c1cccc(OC(C)=O)c1: exchange of groups with methane; 0.243; 0.155
CC(=O)Oc1cccc(C(=O)OCC(C)C)c1 + water (O) → acetic acid (CC(=O)O) + CC(C)COC(=O)c1cccc(O)c1: hydrolysis of the C(=O)-O bond; -0.110; -0.173
CC(=O)Oc1cccc(C(=O)OCC(C)C)c1 + nitric acid (O[N+](=O)[O-]) → CC(=O)Oc1cc(C(=O)OCC(C)C)cc([N+](=O)[O-])c1 + water (O): nitration of the aromatic ring with nitric acid; -1.255; -1.189
CC(=O)Oc1cccc(C(=O)OCC(C)C)c1 + chlorine (ClCl) → CC(C)COC(=O)c1cccc(OC(=O)CCl)c1 + hydrogen chloride (Cl): chlorination of a saturated carbon; -0.980; -0.946
CC(=O)Oc1cccc(C(=O)OCC(C)C)c1 + nitric acid (O[N+](=O)[O-]) → CC(=O)Oc1cc(C(=O)OCC(C)C)ccc1[N+](=O)[O-] + water (O): nitration of the aromatic ring with nitric acid; -1.118; -1.038
CC(=O)Oc1cccc(C(=O)OCC(C)C)c1 + chlorine (ClCl) → CC(=O)Oc1cccc(C(=O)OCC(C)(C)Cl)c1 + hydrogen chloride (Cl): chlorination of a saturated carbon; -1.410; -1.367
CC(=O)Oc1cccc(C(=O)OCC(N)=O)c1 + chlorine (ClCl) → CC(=O)Oc1cccc(C(=O)OC(Cl)C(N)=O)c1 + hydrogen chloride (Cl): chlorination of a saturated carbon; -1.121; -1.082
CC(=O)Oc1cccc(C(=O)OCC(N)=O)c1 + water (O) → CC(=O)Oc1cccc(C(=O)O)c1 + NC(=O)CO: hydrolysis of the C(=O)-O bond; 0.095; 0.002
CC(=O)Oc1cccc(C(=O)OCC(N)=O)c1 + water (O) → acetic acid (CC(=O)O) + NC(=O)COC(=O)c1cccc(O)c1: hydrolysis of the C(=O)-O bond; -0.085; -0.155
CC(=O)Oc1cccc(C(=O)OCC(N)=O)c1 + nitric acid (O[N+](=O)[O-]) → CC(=O)Oc1cc(C(=O)OCC(N)=O)cc([N+](=O)[O-])c1 + water (O): nitration of the aromatic ring with nitric acid; -1.208; -1.147
CC(=O)Oc1cccc(C(=O)OCC(N)=O)c1 + methane (C) → acetamide (CC(N)=O) + COC(=O)c1cccc(OC(C)=O)c1: exchange of groups with methane; 0.162; 0.001
CC(=O)Oc1cccc(C(=O)OCC(N)=O)c1 + water (O) → CC(=O)Oc1cccc(C(=O)OCC(=O)O)c1 + ammonia (N): hydrolysis of the C(=O)-N bond; 0.125; 0.146
CC(=O)Oc1cccc(C(=O)OCC(N)=O)c1 + chlorine (ClCl) → CC(=O)Oc1cc(C(=O)OCC(N)=O)ccc1Cl + hydrogen chloride (Cl): chlorination of the aromatic ring; -1.185; -1.150
CC(=O)Oc1cccc(C(=O)OCC(N)=O)c1 + chlorine (ClCl) → NC(=O)COC(=O)c1cccc(OC(=O)CCl)c1 + hydrogen chloride (Cl): chlorination of a saturated carbon; -0.971; -0.926